Electron affinities of radicals (computed, gas phase, 298.15 K, ±0.02 eV)

| radical | anion | electron affinity (eV) |
| --- | --- | --- |
| [CH2]S(=O)(=O)c1cscc1SC | [CH2-]S(=O)(=O)c1cscc1SC | 2.486 |